## Electron affinities of radicals, calculated (gas phase, 298.15 K, ±2 kJ/mol)

radical: anion | electron affinity (kJ/mol)
CC(=O)OCC(=O)C=C([O])C#N: CC(=O)OCC(=O)C=C([O-])C#N | 381.8